A relaxed molecule: calculated positions (Å); atoms in the order of the SMILES, hydrogens last

**CSc1cc(C)n[nH]1**

atom x y z
C1 2.702 -1.202 -0.297
S2 1.284 -2.267 -0.002
C3 0.043 -1.045 0.083
C4 0.062 0.326 -0.073
C5 -1.280 0.732 0.126
C6 -1.840 2.112 0.075
N7 -2.066 -0.305 0.384
N8 -1.239 -1.376 0.353
H9 3.568 -1.856 -0.340
H10 2.597 -0.677 -1.243
H11 2.821 -0.494 0.519
H12 0.910 0.947 -0.297
H13 -1.695 2.556 -0.909
H14 -1.355 2.757 0.806
H15 -2.904 2.081 0.289
H16 -1.612 -2.290 0.528

Bonds of each atom but hydrogen, with their lengths:
C1: S2 1.798, H9 1.086, H10 1.087, H11 1.087
S2: C1 1.798, C3 1.744
C3: S2 1.744, C4 1.380, N8 1.351
C4: C3 1.380, C5 1.416, H12 1.075
C5: C4 1.416, C6 1.490, N7 1.327
C6: C5 1.490, H13 1.089, H14 1.089, H15 1.086
N7: C5 1.327, N8 1.353
N8: C3 1.351, N7 1.353, H16 1.003

Aromatic bonds: C3:C4, C3:N8, C4:C5, C5:N7, N7:N8

Angles: C1–S2–C3 99°, S2–C3–C4 133°, S2–C3–N8 121°, C4–C3–N8 106°, C3–C4–C5 105°, C4–C5–C6 128°, C4–C5–N7 111°, C6–C5–N7 121°, C5–N7–N8 105°, C3–N8–N7 113°